# Calculated geometry and vibrations (isolated molecules, Å, at the energy minimum)

## C#C[C@H](C=C)C[C@@H](C=C)Cc1ccccc1, C16H18

34
C#C[C@H](C=C)C[C@@H](C=C)Cc1ccccc1 C16H18
C 2.336 -1.465 -4.642
C 1.627 -0.945 -3.816
C 0.799 -0.309 -2.788
C 0.891 1.190 -2.898
C -0.160 1.988 -3.065
C 1.233 -0.797 -1.394
C 0.303 -0.336 -0.271
C -1.069 -0.911 -0.445
C -2.189 -0.196 -0.540
C 0.900 -0.744 1.088
C 0.121 -0.209 2.257
C 0.277 1.119 2.656
C -0.465 1.639 3.710
C -1.377 0.833 4.385
C -1.539 -0.492 3.997
C -0.796 -1.006 2.940
H 2.948 -1.929 -5.374
H -0.241 -0.602 -2.951
H 1.890 1.608 -2.825
H -0.046 3.060 -3.131
H -1.161 1.584 -3.143
H 1.274 -1.890 -1.406
H 2.249 -0.445 -1.201
H 0.225 0.754 -0.296
H -1.126 -1.997 -0.483
H -2.164 0.885 -0.497
H -3.153 -0.670 -0.652
H 1.928 -0.376 1.135
H 0.949 -1.835 1.142
H 0.989 1.750 2.138
H -0.327 2.669 4.009
H -1.952 1.234 5.207
H -2.245 -1.125 4.517
H -0.929 -2.037 2.640

Vibrational wavenumbers, cm⁻¹: 20, 32, 40, 53, 77, 88, 99, 112, 176, 215, 236, 250, 296, 327, 353, 376, 410, 416, 456, 506, 514, 547, 602, 629, 642, 651, 687, 701, 710, 764, 812, 831, 857, 865, 917, 930, 938, 943, 966, 985, 1003, 1013, 1018, 1019, 1022, 1037, 1051, 1070, 1101, 1104, 1118, 1150, 1173, 1198, 1216, 1236, 1255, 1268, 1309, 1314, 1322, 1328, 1331, 1353, 1364, 1371, 1380, 1459, 1464, 1484, 1488, 1496, 1533, 1633, 1654, 1691, 1693, 2169, 3025, 3028, 3042, 3050, 3072, 3080, 3118, 3143, 3143, 3153, 3164, 3172, 3184, 3194, 3206, 3234, 3239, 3463
Zero-point energy: 181.0 kcal/mol
Entropy at 298.15 K (vibrations below 60 cm^-1 counted as 60): 543.5 J/(mol K)
Rotational constants (GHz): 1.181, 0.241, 0.233

## COC(=O)C/C=C/C(F)(F)F, C6H7F3O2

18
COC(=O)C/C=C/C(F)(F)F C6H7F3O2
C -2.192 -2.777 -1.030
O -0.882 -2.221 -0.853
C -0.864 -0.890 -0.700
O -1.850 -0.201 -0.684
C 0.554 -0.383 -0.591
C 0.621 0.984 0.005
C 1.481 1.309 0.964
C 1.574 2.681 1.537
F 2.796 3.201 1.346
F 0.694 3.530 1.006
F 1.369 2.668 2.862
H -2.823 -2.533 -0.179
H -2.647 -2.383 -1.935
H -2.046 -3.847 -1.107
H 0.947 -0.361 -1.612
H 1.156 -1.100 -0.038
H -0.066 1.724 -0.381
H 2.177 0.598 1.387

Vibrational wavenumbers, cm⁻¹: 25, 30, 69, 102, 151, 168, 184, 228, 277, 333, 400, 410, 492, 557, 573, 596, 685, 721, 821, 868, 925, 962, 1005, 1026, 1110, 1169, 1176, 1187, 1212, 1227, 1248, 1308, 1325, 1343, 1408, 1460, 1481, 1498, 1509, 1744, 1801, 3039, 3068, 3117, 3151, 3184, 3192, 3202
Zero-point energy: 81.2 kcal/mol
Entropy at 298.15 K (vibrations below 60 cm^-1 counted as 60): 446.6 J/(mol K)
Rotational constants (GHz): 3.233, 0.374, 0.365

## O=CNC(=O)[C@H]1CCN[C@@H](C(=O)Cc2ccnnn2)C1, C12H15N5O3

35
O=CNC(=O)[C@H]1CCN[C@@H](C(=O)Cc2ccnnn2)C1 C12H15N5O3
O -0.134 -1.853 4.384
C -1.125 -1.440 3.837
N -1.093 -0.830 2.594
C -2.238 -0.372 1.954
O -3.336 -0.472 2.455
C -2.007 0.266 0.600
C -1.204 1.563 0.732
C -0.958 2.146 -0.645
N -0.185 1.194 -1.440
C -0.900 -0.063 -1.670
C 0.081 -0.932 -2.449
O -0.008 -1.044 -3.649
C 1.224 -1.630 -1.699
C 2.058 -0.710 -0.857
C 3.097 0.036 -1.389
C 3.730 0.888 -0.513
N 3.368 0.994 0.771
N 2.403 0.224 1.230
N 1.761 -0.626 0.446
C -1.316 -0.712 -0.352
H -2.134 -1.503 4.251
H -0.182 -0.740 2.161
H -3.003 0.508 0.226
H -0.242 1.375 1.211
H -1.754 2.274 1.349
H -0.382 3.067 -0.571
H -1.923 2.386 -1.116
H 0.025 1.605 -2.342
H -1.780 0.075 -2.312
H 1.838 -2.100 -2.464
H 0.802 -2.407 -1.061
H 3.378 -0.036 -2.430
H 4.547 1.528 -0.815
H -1.979 -1.552 -0.566
H -0.431 -1.105 0.139

Vibrational wavenumbers, cm⁻¹: 22, 33, 43, 54, 62, 82, 101, 112, 150, 176, 192, 223, 237, 251, 284, 298, 341, 347, 362, 371, 463, 481, 515, 517, 553, 572, 591, 686, 689, 697, 708, 768, 792, 814, 834, 858, 865, 891, 905, 933, 940, 978, 989, 997, 1010, 1024, 1032, 1054, 1090, 1102, 1129, 1135, 1146, 1168, 1181, 1195, 1198, 1221, 1254, 1261, 1268, 1294, 1309, 1323, 1330, 1343, 1354, 1360, 1392, 1398, 1407, 1433, 1444, 1475, 1485, 1495, 1499, 1512, 1518, 1580, 1615, 1760, 1766, 1797, 2959, 2986, 3050, 3057, 3068, 3070, 3081, 3094, 3105, 3133, 3148, 3197, 3212, 3509, 3541
Zero-point energy: 174.9 kcal/mol
Entropy at 298.15 K (vibrations below 60 cm^-1 counted as 60): 578.3 J/(mol K)
Rotational constants (GHz): 0.451, 0.276, 0.218

## CC(=O)ON1C[C@H](N(C)C)CC1=O, C8H14N2O3

27
CC(=O)ON1C[C@H](N(C)C)CC1=O C8H14N2O3
C 0.259 0.254 -4.520
C -0.046 0.108 -3.065
O -1.096 0.264 -2.518
O 1.109 -0.246 -2.393
N 0.870 -0.549 -1.064
C 0.748 0.521 -0.093
C -0.202 -0.089 0.958
N 0.158 0.304 2.308
C -0.714 -0.339 3.279
C 0.060 1.748 2.457
C -0.120 -1.598 0.713
C 0.199 -1.708 -0.764
O -0.040 -2.605 -1.535
H -0.617 0.638 -5.030
H 1.107 0.921 -4.660
H 0.529 -0.721 -4.921
H 0.332 1.409 -0.564
H 1.719 0.753 0.346
H -1.225 0.242 0.714
H -0.429 -0.020 4.280
H -0.612 -1.419 3.224
H -1.773 -0.079 3.121
H 0.742 2.247 1.772
H -0.959 2.115 2.265
H 0.340 2.024 3.472
H 0.698 -2.037 1.287
H -1.037 -2.136 0.930

Vibrational wavenumbers, cm⁻¹: 39, 51, 71, 88, 96, 123, 168, 201, 255, 261, 302, 321, 334, 364, 376, 433, 492, 531, 548, 594, 618, 643, 727, 805, 856, 870, 926, 943, 1014, 1062, 1068, 1070, 1079, 1091, 1111, 1137, 1177, 1199, 1223, 1234, 1255, 1277, 1279, 1288, 1316, 1369, 1387, 1407, 1424, 1445, 1471, 1480, 1481, 1485, 1497, 1502, 1511, 1519, 1528, 1802, 1848, 2931, 2944, 2949, 3052, 3064, 3070, 3087, 3091, 3114, 3132, 3138, 3148, 3150, 3186
Zero-point energy: 141.7 kcal/mol
Entropy at 298.15 K (vibrations below 60 cm^-1 counted as 60): 486.5 J/(mol K)
Rotational constants (GHz): 1.668, 0.469, 0.409

## Cc1cc([C@H](O)C(C)C)c(Cl)cc1CO, C12H17ClO2

32
Cc1cc([C@H](O)C(C)C)c(Cl)cc1CO C12H17ClO2
C 0.562 1.113 3.040
C -0.164 0.862 1.749
C 0.181 -0.218 0.946
C -0.445 -0.485 -0.274
C -0.014 -1.657 -1.127
O 0.642 -2.656 -0.357
C 0.945 -1.235 -2.246
C 1.172 -2.396 -3.206
C 2.268 -0.712 -1.699
C -1.457 0.382 -0.672
Cl -2.298 0.133 -2.173
C -1.828 1.469 0.111
C -1.191 1.718 1.319
C -1.635 2.883 2.159
O -2.311 2.478 3.345
H 1.295 0.331 3.225
H 1.090 2.067 3.009
H -0.131 1.155 3.878
H 0.973 -0.885 1.260
H -0.905 -2.083 -1.599
H -0.005 -3.055 0.227
H 0.443 -0.428 -2.786
H 1.806 -2.087 -4.037
H 1.660 -3.223 -2.692
H 0.229 -2.757 -3.617
H 2.123 0.137 -1.032
H 2.907 -0.390 -2.520
H 2.789 -1.495 -1.149
H -2.619 2.122 -0.234
H -2.268 3.544 1.562
H -0.779 3.462 2.502
H -3.036 1.907 3.084

Vibrational wavenumbers, cm⁻¹: 50, 57, 60, 75, 109, 126, 150, 177, 216, 222, 241, 256, 270, 273, 284, 285, 303, 336, 349, 383, 404, 439, 476, 534, 584, 626, 645, 686, 742, 768, 819, 839, 903, 929, 935, 957, 975, 978, 1020, 1030, 1036, 1057, 1067, 1126, 1162, 1175, 1198, 1205, 1215, 1254, 1275, 1284, 1307, 1336, 1364, 1372, 1394, 1398, 1407, 1412, 1423, 1425, 1434, 1491, 1495, 1502, 1503, 1510, 1518, 1522, 1527, 1607, 1656, 3026, 3031, 3035, 3039, 3040, 3048, 3103, 3107, 3108, 3114, 3121, 3125, 3137, 3186, 3188, 3834, 3846
Zero-point energy: 169.1 kcal/mol
Entropy at 298.15 K (vibrations below 60 cm^-1 counted as 60): 541.2 J/(mol K)
Rotational constants (GHz): 0.862, 0.330, 0.265

## N/C=C(\Br)c1nnsc1CC(=O)c1ccccc1, C12H10BrN3OS

28
N/C=C(\Br)c1nnsc1CC(=O)c1ccccc1 C12H10BrN3OS
N 2.869 -1.164 -2.229
C 1.501 -1.110 -2.189
C 0.742 -0.005 -2.249
Br 1.593 1.668 -2.535
C -0.716 -0.048 -2.182
N -1.351 -1.062 -2.862
N -2.630 -1.062 -2.738
S -3.152 0.208 -1.776
C -1.579 0.779 -1.493
C -1.300 1.914 -0.554
C -1.650 1.491 0.871
O -2.710 1.834 1.351
C -0.706 0.612 1.618
C 0.590 0.354 1.173
C 1.427 -0.482 1.906
C 0.971 -1.064 3.082
C -0.324 -0.807 3.532
C -1.157 0.028 2.805
H 3.270 -2.043 -2.501
H 3.339 -0.357 -2.604
H 0.991 -2.054 -2.046
H -0.259 2.216 -0.640
H -1.931 2.769 -0.788
H 0.965 0.797 0.262
H 2.430 -0.677 1.553
H 1.620 -1.715 3.650
H -0.678 -1.260 4.447
H -2.164 0.241 3.135

Vibrational wavenumbers, cm⁻¹: 7, 19, 30, 53, 86, 97, 111, 148, 166, 182, 228, 258, 302, 329, 376, 409, 410, 421, 441, 468, 484, 526, 556, 564, 568, 600, 624, 657, 699, 708, 736, 752, 775, 830, 862, 874, 908, 924, 952, 999, 1005, 1016, 1018, 1044, 1071, 1106, 1123, 1152, 1176, 1201, 1221, 1263, 1286, 1307, 1310, 1332, 1336, 1355, 1356, 1482, 1490, 1531, 1544, 1629, 1643, 1648, 1720, 1738, 3085, 3148, 3184, 3194, 3196, 3203, 3212, 3215, 3572, 3698
Zero-point energy: 127.2 kcal/mol
Entropy at 298.15 K (vibrations below 60 cm^-1 counted as 60): 552.9 J/(mol K)
Rotational constants (GHz): 0.361, 0.260, 0.199